Calculated reaction thermochemistry (gas phase, 298.15 K, ±3 kJ/mol)

| reaction | type | reaction enthalpy (kJ/mol) | ΔG (kJ/mol) | log10 K |
| --- | --- | --- | --- | --- |
| C#CC1CN(C=C)CCO1 + ClCl = C#CC1CN(C=C)C(Cl)CO1 + Cl | chlorination of a saturated carbon | -137.1 | -135.0 | 23.6 |
| C#CC1CN(C=C)CCO1 + [H][H] = C=CC1CN(C=C)CCO1 | hydrogenation of the C#C bond to C=C | -180.9 | -143.3 | 25.1 |
| C#CC1CN(C=C)CCO1 + [H][H] = C#CC1CN(CC)CCO1 | hydrogenation of the C=C bond | -108.0 | -72.4 | 12.7 |
| C#CC1CN(C=C)CCO1 + O = C#CC1CN(CCO)CCO1 | addition of water to the C=C bond | -8.5 | 35.5 | -6.2 |
| C#CC1CN(C=C)CCO1 + BrBr = C#CC1CN(C(Br)CBr)CCO1 | addition of bromine to the C=C bond | -125.0 | -77.7 | 13.6 |
| C#CC1CN(C=C)CCO1 + ClCl = C#CC1OCCN(C=C)C1Cl + Cl | chlorination of a saturated carbon | -112.8 | -113.5 | 19.9 |
| C#CC1CN(C=C)CCO1 + O = C#CC1CN(C(C)O)CCO1 | addition of water to the C=C bond | -48.8 | -1.2 | 0.2 |
| C#CC1CN(C=C)CCO1 + Cl = C#CC1CN(C(C)Cl)CCO1 | addition of hydrogen chloride to the C=C bond | -72.1 | -27.4 | 4.8 |
| C#CC1CN(CC)CCO1 + ClCl = C#CC1CN(CCCl)CCO1 + Cl | chlorination of a saturated carbon | -115.8 | -115.0 | 20.1 |
| C#CC1CN(CC)CCO1 + C = C#CC1CN(C)CCO1 + CC | exchange of groups with methane | 14.8 | 11.8 | -2.1 |
| C#CC1CN(CC)CCO1 + [H][H] = C=CC1CN(CC)CCO1 | hydrogenation of the C#C bond to C=C | -180.2 | -142.6 | 25.0 |
| C#CC1CN(CC)CCO1 + ClCl = C#CC1OCCN(CC)C1Cl + Cl | chlorination of a saturated carbon | -142.2 | -139.1 | 24.4 |
| C#CC1CN(CN)CCO1 + [H][H] = C=CC1CN(CN)CCO1 | hydrogenation of the C#C bond to C=C | -182.6 | -145.1 | 25.4 |
| C#CC1CN(CN)CCO1 + C = C#C + CC1CN(CN)CCO1 | exchange of groups with methane | 7.6 | 7.9 | -1.4 |
| C#CC1CN(CN)CCO1 + ClCl = C#CC1CN(C(N)Cl)CCO1 + Cl | chlorination of a saturated carbon | -151.6 | -148.8 | 26.1 |
| C#CC1CN(CN)CCO1 + ClCl = C#CC1OCCN(CN)C1Cl + Cl | chlorination of a saturated carbon | -142.6 | -140.2 | 24.6 |
| C#CC1CN(CO)CCO1 + C = C#C + CC1CN(CO)CCO1 | exchange of groups with methane | 9.3 | 9.8 | -1.7 |
| C#CC1CN(CO)CCO1 = C#CC1CN(C=O)CCO1 + [H][H] | loss of hydrogen from the alcohol | 8.3 | -27.5 | 4.8 |
| C#CC1CN(CO)CCO1 + [H][H] = C=CC1CN(CO)CCO1 | hydrogenation of the C#C bond to C=C | -180.7 | -142.9 | 25.0 |
| C#CC1CN(CO)CCO1 + ClCl = C#CC1CN(C(O)Cl)CCO1 + Cl | chlorination of a saturated carbon | -150.3 | -148.3 | 26.0 |
| C#CC1CN(CO)CCO1 + ClCl = C#CC1OCCN(CO)C1Cl + Cl | chlorination of a saturated carbon | -134.3 | -131.3 | 23.0 |
| C#CC1CN(Cc2ccccc2)CCO1 + ClCl = C#CC1CN(Cc2ccc(Cl)cc2)CCO1 + Cl | chlorination of the aromatic ring | -121.8 | -118.3 | 20.7 |
| C#CC1CN(Cc2ccccc2)CCO1 + ClCl = C#CC1CN(C(Cl)c2ccccc2)CCO1 + Cl | chlorination of a saturated carbon | -138.3 | -134.9 | 23.6 |
| C#CC1CN(Cc2ccccc2)CCO1 + C = C#C + CC1CN(Cc2ccccc2)CCO1 | exchange of groups with methane | 9.6 | 9.6 | -1.7 |
| C#CC1CN(Cc2ccccc2)CCO1 + ClCl = C#CC1OCCN(Cc2ccccc2)C1Cl + Cl | chlorination of a saturated carbon | -136.0 | -133.1 | 23.3 |
| C#CC1CN(Cc2ccccc2)CCO1 + [H][H] = C=CC1CN(Cc2ccccc2)CCO1 | hydrogenation of the C#C bond to C=C | -180.5 | -143.1 | 25.1 |
| C#CC1CN(Cc2ccccc2)CCO1 + O[N+](=O)[O-] = C#CC1CN(Cc2ccccc2[N+](=O)[O-])CCO1 + O | nitration of the aromatic ring with nitric acid | -121.7 | -113.1 | 19.8 |
| C#CC1CN(Cc2ccccc2)CCO1 + C = C#CC1CN(C)CCO1 + Cc1ccccc1 | exchange of groups with methane | 17.9 | 4.9 | -0.9 |
| C#CC1CN(Cc2ccccc2)CCO1 + ClCl = C#CC1CN(Cc2ccccc2Cl)CCO1 + Cl | chlorination of the aromatic ring | -121.3 | -117.6 | 20.6 |
| C#CC1CN(F)CCO1 + [H][H] = C=CC1CN(F)CCO1 | hydrogenation of the C#C bond to C=C | -185.0 | -147.4 | 25.8 |
| C#CC1CN(F)CCO1 + ClCl = C#CC1CN(F)C(Cl)CO1 + Cl | chlorination of a saturated carbon | -124.7 | -122.0 | 21.4 |
| C#CC1CN(F)CCO1 + C = C#C + CC1CN(F)CCO1 | exchange of groups with methane | 4.1 | 4.6 | -0.8 |
| C#CC1CN(F)CCO1 + ClCl = C#CC1CN(F)CC(Cl)O1 + Cl | chlorination of a saturated carbon | -129.3 | -127.0 | 22.2 |
| C#CC1CN(OC(C)=O)CCO1 + ClCl = C#CC1CN(OC(=O)CCl)CCO1 + Cl | chlorination of a saturated carbon | -97.7 | -92.3 | 16.2 |
| C#CC1CN(OC(C)=O)CCO1 + [H][H] = C=CC1CN(OC(C)=O)CCO1 | hydrogenation of the C#C bond to C=C | -182.2 | -144.6 | 25.3 |
| C#CC1CN(OC(C)=O)CCO1 + C = C#C + CC(=O)ON1CCOC(C)C1 | exchange of groups with methane | 4.0 | 5.0 | -0.9 |
| C#CC1CN(OC(C)=O)CCO1 + ClCl = C#CC1CN(OC(C)=O)CC(Cl)O1 + Cl | chlorination of a saturated carbon | -130.2 | -125.8 | 22.0 |
| C#CC1CN(OC)CCO1 + [H][H] = C=CC1CN(OC)CCO1 | hydrogenation of the C#C bond to C=C | -181.4 | -143.8 | 25.2 |
| C#CC1CN(OC)CCO1 + ClCl = C#CC1CN(OC)CC(Cl)O1 + Cl | chlorination of a saturated carbon | -132.5 | -130.1 | 22.8 |
| C#CC1CN(OC)CCO1 + ClCl = C#CC1CN(OC)C(Cl)CO1 + Cl | chlorination of a saturated carbon | -127.9 | -124.7 | 21.8 |
| C#CC1CN(OC)CCO1 + C = C#C + CON1CCOC(C)C1 | exchange of groups with methane | 8.3 | 8.7 | -1.5 |